Distorted molecules, calculated positions (Å) and forces (kJ/mol/Å, ±0.9). Atoms in the order of the SMILES, hydrogens last

**OB(O)[C@H](Cl)CCCc1ccccc1**

Energy above the relaxed shape: 170.3 kJ/mol

atom x y z Fx Fy Fz
O1 1.637 5.159 -0.754 25.0 97.3 -54.7
B2 0.624 4.301 -0.685 -30.2 -129.7 116.6
O3 -0.566 4.583 -1.231 -57.2 150.6 -133.7
C4 0.728 2.919 0.143 -440.1 -25.5 -101.6
Cl5 2.221 2.739 0.872 263.1 -55.3 110.3
C6 0.276 1.663 -0.799 -103.9 328.7 246.3
C7 0.078 0.463 0.022 349.3 -194.2 -8.7
C8 -0.165 -0.724 -0.856 -457.5 -23.7 -143.2
C9 -0.408 -2.031 -0.162 166.4 -19.2 92.5
C10 0.702 -2.793 0.194 -75.3 -133.5 33.3
C11 0.475 -4.000 0.970 744.1 214.8 -234.4
C12 -0.653 -4.381 1.397 -729.7 40.9 38.3
C13 -1.858 -3.623 1.028 232.1 -51.2 91.9
C14 -1.642 -2.465 0.331 -267.6 122.4 -82.0
H15 2.363 4.868 -0.222 73.7 -21.9 34.1
H16 -0.525 5.451 -1.712 -16.9 -127.0 71.6
H17 -0.060 2.935 1.002 112.8 12.4 -142.3
H18 -0.677 1.995 -1.236 26.4 -13.8 -4.1
H19 0.994 1.607 -1.538 145.0 -56.8 -160.4
H20 -0.623 0.600 0.783 -140.0 10.2 94.0
H21 1.038 0.163 0.554 -81.1 77.3 -28.1
H22 0.545 -0.915 -1.619 108.0 34.8 -48.6
H23 -1.162 -0.458 -1.477 181.0 -65.6 105.8
H24 1.726 -2.580 -0.128 -50.2 14.4 9.4
H25 1.398 -4.589 1.203 -86.8 51.8 -12.6
H26 -0.802 -5.218 1.980 -5.2 -166.2 105.1
H27 -2.819 -3.896 1.437 -5.8 -0.2 -20.9
H28 -2.556 -1.833 0.086 120.6 -71.9 25.9

Bond to hydrogen, length, relaxed length, force on H away from its neighbour:
O1–H15 0.946 0.962 82.5
O3–H16 0.993 0.960 -146.4
C4–H17 1.166 1.091 -180.9
C6–H18 1.100 1.093 -25.4
C6–H19 1.032 1.092 218.8
C7–H20 1.044 1.094 163.9
C7–H21 1.138 1.092 -101.9
C8–H22 1.060 1.092 101.1
C8–H23 1.204 1.092 -218.9
C10–H24 1.094 1.083 -46.9
C11–H25 1.119 1.080 -101.4
C12–H26 1.031 1.080 195.1
C13–H27 1.080 1.081 -2.7
C14–H28 1.138 1.083 -142.4

**NC(=O)CCC(=O)O**

Energy above the relaxed shape: 381.6 kJ/mol

atom x y z Fx Fy Fz
N1 -0.176 1.070 1.806 21.8 -11.2 1.0
C2 0.747 0.124 1.493 -37.9 24.9 18.3
O3 1.176 -0.679 2.301 10.9 -11.7 -1.9
C4 1.222 0.133 0.051 -43.6 45.9 -10.6
C5 0.357 -0.756 -0.836 492.6 -348.4 87.0
C6 -0.855 -0.468 -1.283 -524.9 1578.5 383.9
O7 -1.314 0.990 -0.933 218.6 -591.2 -121.6
O8 -1.729 -0.977 -1.907 -326.8 -637.1 -412.9
H9 -0.610 1.002 2.709 4.2 -2.3 1.6
H10 -0.669 1.533 1.062 -9.3 -7.7 -26.8
H11 1.235 1.147 -0.346 -8.8 -5.2 -2.5
H12 2.236 -0.256 0.060 -7.2 -16.0 -7.5
H13 0.164 -1.720 -0.366 83.3 -65.0 26.6
H14 0.868 -0.974 -1.775 71.7 -43.6 1.5
H15 -2.544 -0.503 -2.116 55.4 90.0 63.6

Bond to hydrogen, length, relaxed length, force on H away from its neighbour:
N1–H9 1.004 1.004 -0.2
N1–H10 1.005 1.005 20.8
C4–H11 1.089 1.089 -4.0
C4–H12 1.086 1.086 -1.1
C5–H13 1.090 1.090 54.2
C5–H14 1.091 1.091 41.0
O8–H15 0.966 0.966 -16.3

**NC[C@H](O)Cc1ccccc1**

Energy above the relaxed shape: 65.5 kJ/mol

atom x y z Fx Fy Fz
N1 -1.696 -1.824 -2.225 1.5 -0.9 -1.8
C2 -0.581 -1.243 -1.471 -0.3 -0.8 -1.5
C3 -0.646 0.269 -1.614 3.0 2.5 -3.1
O4 -0.695 0.615 -2.983 -1.5 -0.8 -0.9
C5 0.558 0.975 -1.007 -16.2 13.5 -5.3
C6 0.667 0.767 0.478 179.1 -146.3 -40.0
C7 -0.208 1.416 1.350 31.6 -29.5 10.2
C8 -0.142 1.198 2.722 -0.4 2.4 -1.1
C9 0.810 0.328 3.245 0.8 2.3 -40.8
C10 1.689 -0.321 2.387 89.1 -50.8 -216.7
C11 1.699 -0.162 0.936 -683.6 502.4 668.7
H12 -2.557 -1.741 -1.702 -1.0 -0.2 1.1
H13 -1.546 -2.809 -2.392 -0.3 1.4 0.5
H14 0.349 -1.591 -1.923 -0.6 0.7 -0.3
H15 -0.571 -1.518 -0.414 0.0 -0.5 1.2
H16 -1.555 0.625 -1.108 -1.3 0.1 1.3
H17 -1.248 -0.063 -3.392 -0.4 -0.6 -0.8
H18 0.466 2.037 -1.237 -0.8 1.3 -4.3
H19 1.455 0.611 -1.510 -1.8 1.6 -0.2
H20 -0.944 2.103 0.951 3.9 -2.5 -5.4
H21 -0.826 1.712 3.382 -0.6 0.5 0.9
H22 0.865 0.161 4.311 4.6 -3.4 -4.9
H23 2.434 -0.996 2.785 -1.0 -1.3 24.1
H24 2.304 -0.609 0.352 396.2 -291.1 -381.2

Bond to hydrogen, length, relaxed length, force on H away from its neighbour:
N1–H12 1.011 1.011 1.4
N1–H13 1.010 1.010 -1.5
C2–H14 1.091 1.091 -0.6
C2–H15 1.092 1.092 1.3
C3–H16 1.100 1.100 1.7
O4–H17 0.966 0.966 1.0
C5–H18 1.091 1.091 2.2
C5–H19 1.091 1.091 -1.9
C7–H20 1.083 1.083 -2.2
C8–H21 1.081 1.081 1.2
C9–H22 1.080 1.080 -4.1
C10–H23 1.081 1.081 9.0
C11–H24 0.952 1.082 622.1

**CC(=O)C[C@H](OC(C)=O)c1ccncc1**

Energy above the relaxed shape: 920.5 kJ/mol

atom x y z Fx Fy Fz
C1 -1.627 3.490 -0.369 -382.4 693.4 611.3
C2 -0.622 2.636 -0.457 563.8 -473.6 -257.6
O3 0.171 2.738 -1.394 14.2 -37.1 95.0
C4 -0.564 1.423 0.501 1231.3 407.9 -283.8
C5 0.406 0.318 0.048 39.6 433.8 -743.9
O6 -0.342 -0.256 -1.157 -328.0 216.4 327.7
C7 0.230 -0.769 -2.117 737.3 -634.8 -240.9
C8 -0.671 -1.310 -3.277 681.7 -618.8 277.0
O9 1.503 -1.206 -2.017 -507.1 252.0 -72.6
C10 0.799 -0.650 0.914 -181.1 -570.9 459.0
C11 -0.287 -1.530 1.222 1156.1 -269.6 705.7
C12 -0.045 -2.601 2.261 240.8 340.2 -237.6
N13 1.185 -2.660 2.841 52.1 -83.4 92.9
C14 2.269 -1.827 2.592 -2236.2 262.8 -924.7
C15 2.025 -0.842 1.581 79.9 149.3 -122.9
H16 -1.660 4.475 -0.801 60.5 -16.9 -90.2
H17 -1.713 3.861 0.891 15.0 -116.4 -302.6
H18 -2.518 3.022 -0.467 -295.0 -142.8 -41.5
H19 -1.340 1.102 0.823 -928.2 -364.2 384.9
H20 0.147 1.756 1.327 -146.1 31.1 -17.4
H21 1.284 0.673 -0.610 -86.4 44.6 168.7
H22 -1.336 -2.030 -2.868 -58.7 -47.9 39.5
H23 0.031 -1.844 -4.031 -130.3 122.3 120.6
H24 -1.100 -0.550 -3.568 -454.3 692.4 -365.9
H25 -1.133 -1.532 0.926 -1008.5 62.6 -432.0
H26 -0.827 -3.347 2.445 63.5 25.0 34.9
H27 3.057 -1.874 2.821 1845.7 -225.7 681.1
H28 2.771 -0.107 1.105 -39.3 -132.0 135.3

Bond to hydrogen, length, relaxed length, force on H away from its neighbour:
C1–H16 1.076 1.085 18.9
C1–H17 1.316 1.090 -323.4
C1–H18 1.011 1.091 330.0
C4–H19 0.899 1.092 1068.6
C4–H20 1.140 1.094 -94.7
C5–H21 1.153 1.087 -148.3
C8–H22 1.062 1.089 84.4
C8–H23 1.160 1.083 -213.5
C8–H24 0.920 1.087 899.6
C11–H25 0.896 1.081 1094.4
C12–H26 1.096 1.083 -56.4
C14–H27 0.822 1.083 1972.1
C15–H28 1.150 1.082 -165.8